Vibrations, computed (isolated molecules, harmonic)

C=C(NCC(C)C)c1cc(B(O)O)ncc1S, C11H17BN2O2S

Vibrational wavenumbers, cm⁻¹: 21, 34, 46, 64, 77, 91, 113, 119, 150, 211, 224, 235, 250, 252, 276, 283, 308, 316, 366, 374, 426, 432, 440, 455, 463, 521, 542, 588, 611, 656, 679, 701, 718, 725, 746, 784, 808, 835, 854, 905, 929, 933, 941, 948, 963, 979, 993, 1020, 1065, 1070, 1118, 1160, 1161, 1175, 1200, 1209, 1244, 1296, 1304, 1310, 1331, 1359, 1382, 1401, 1408, 1422, 1437, 1450, 1461, 1490, 1497, 1502, 1508, 1510, 1518, 1534, 1560, 1630, 1680, 2676, 2988, 3024, 3026, 3039, 3069, 3096, 3102, 3114, 3122, 3167, 3172, 3198, 3266, 3624, 3762, 3861
Zero-point energy: 173.1 kcal/mol
Entropy at 298.15 K (vibrations below 60 cm^-1 counted as 60): 579.3 J/(mol K)
Rotational constants (GHz): 0.633, 0.212, 0.172

CC[C@H](O)C(=O)CC(C)C, C8H16O2

Vibrational wavenumbers, cm⁻¹: 37, 59, 87, 119, 132, 192, 230, 237, 259, 274, 321, 351, 378, 401, 429, 454, 501, 571, 740, 791, 820, 851, 904, 935, 942, 979, 987, 1010, 1073, 1082, 1114, 1156, 1172, 1202, 1209, 1255, 1277, 1300, 1328, 1347, 1372, 1382, 1406, 1408, 1416, 1424, 1448, 1457, 1486, 1495, 1502, 1504, 1513, 1518, 1520, 1759, 2971, 3017, 3026, 3028, 3037, 3041, 3052, 3066, 3084, 3098, 3105, 3113, 3114, 3124, 3138, 3701
Zero-point energy: 145.6 kcal/mol
Entropy at 298.15 K (vibrations below 60 cm^-1 counted as 60): 453.8 J/(mol K)
Rotational constants (GHz): 2.410, 0.644, 0.557

CC(C)(C)[C@H]1CC[C@H]2OCC[C@@H]21, C11H20O

Vibrational wavenumbers, cm⁻¹: 46, 85, 100, 154, 193, 227, 250, 260, 282, 294, 321, 335, 386, 398, 456, 508, 530, 579, 616, 688, 757, 815, 834, 906, 924, 939, 945, 950, 953, 958, 971, 997, 1014, 1036, 1046, 1071, 1095, 1142, 1151, 1174, 1184, 1209, 1223, 1244, 1252, 1266, 1269, 1290, 1298, 1301, 1320, 1327, 1358, 1371, 1388, 1400, 1403, 1414, 1426, 1432, 1485, 1490, 1492, 1496, 1501, 1511, 1514, 1519, 1524, 1530, 2937, 2995, 3021, 3023, 3026, 3032, 3041, 3056, 3060, 3068, 3093, 3095, 3098, 3103, 3104, 3107, 3111, 3112, 3118, 3124
Zero-point energy: 184.6 kcal/mol
Entropy at 298.15 K (vibrations below 60 cm^-1 counted as 60): 449.1 J/(mol K)
Rotational constants (GHz): 1.613, 0.672, 0.547